Molecules in contact, computed (gas phase, best geometry found, against the relaxed molecules far apart, ±0.004 eV):

pair,interaction energy (eV)
CC(=O)[O-] (acetate) with FC(F)F (fluoroform),-0.745
C=C (ethylene) with CC(C)C (isobutane),-0.057
NCSCF with Cl (hydrogen chloride),-0.291
Oc1ccccn1 (2-hydroxypyridine) with O=C=O (carbon dioxide),-0.228
c1cc[nH]c1 (pyrrole) with c1ccc2[nH]ccc2c1 (indole),-0.312
C=C/C=C(/C)F with Nc1ccccc1 (aniline),-0.189
O=C(S)[C@@H]1CO1 with N#Cc1ccccc1 (benzonitrile),-0.266
[OH-] (hydroxide) with c1ccoc1 (furan),-0.697